# Acidities (calculated, gas phase, 298.15 K, from a machine-learned potential, ±0.5 kcal/mol)

## C#Cc1coc(OC)n1

ion formed: atom, deprotonation enthalpy (kcal/mol)
[C-]#Cc1coc(OC)n1: C, 370.0

## Nc1nc(Cl)ns1

[NH-]c1nc(Cl)ns1: N, 337.1

## C=CN(COC)C(=O)O

C=CN(COC)C(=O)[O-]: O, 333.2